# Enthalpies of isomers, calculated (gas phase, 298.15 K)

## C4H6BrNO2 (±0.18 kcal/mol)

{"isomer": "O=C1N[C@@H](CO)[C@@H]1Br", "relative_enthalpy_kcal_per_mol": 0.0}
{"isomer": "O=C1N[C@@H](CO)[C@H]1Br", "relative_enthalpy_kcal_per_mol": 0.1}

## C6H10O3 (±0.4 kcal/mol)

{"isomer": "OCC[C@@H]1C=CCOO1", "relative_enthalpy_kcal_per_mol": 0.0}
{"isomer": "COC[C@@H]1C=CCOO1", "relative_enthalpy_kcal_per_mol": 11.8}

## C12H24NPS (±0.2 kcal/mol)

{"isomer": "CN(C)C[P@@](C)[C@H]1C[C@@H]2C[C@H]2CCCS1", "relative_enthalpy_kcal_per_mol": 0.0}
{"isomer": "CN(C)C[P@@](C)[C@@H]1C[C@H]2C[C@@H]2CCCS1", "relative_enthalpy_kcal_per_mol": 0.3}
{"isomer": "CN(C)C[P@@](C)[C@@H]1C[C@H]2C[C@H]2CCCS1", "relative_enthalpy_kcal_per_mol": 0.8}
{"isomer": "CN(C)C[P@@](C)[C@@H]1C[C@@H]2C[C@H]2CCCS1", "relative_enthalpy_kcal_per_mol": 3.3}